**Calculated bond dissociation enthalpies (gas phase, 298.15 K, some bonds left out, machine-learned potential, ±2 kJ/mol)**

**CC(C)(C)N(C1OC(Br)(NO)C(NN)CS1)C(F)(F)F**

bond: radicals formed; bond dissociation enthalpy (kJ/mol)
N-N: CC(C)(C)N(C1OC(Br)(NO)C([NH])CS1)C(F)(F)F + [NH2]; 271
N-O: CC(C)(C)N(C1OC([NH])(Br)C(NN)CS1)C(F)(F)F + [OH]; 274
C-Br: CC(C)(C)N(C1O[C](NO)C(NN)CS1)C(F)(F)F + [Br]; 299
C-N: CC(C)(C)N(C1O[C](Br)C(NN)CS1)C(F)(F)F + [NH]O; 311
N-H: CC(C)(C)N(C1OC(Br)(NO)C([N]N)CS1)C(F)(F)F + [H]; 346
O-H: CC(C)(C)N(C1OC(Br)(N[O])C(NN)CS1)C(F)(F)F + [H]; 348
N-H: CC(C)(C)N(C1OC(Br)(NO)C(N[NH])CS1)C(F)(F)F + [H]; 349
C-C: [CH3] + C[C](C)N(C1OC(Br)(NO)C(NN)CS1)C(F)(F)F; 351
N-H: CC(C)(C)N(C1OC(Br)([N]O)C(NN)CS1)C(F)(F)F + [H]; 370
C-H: CC(C)(C)N([C]1OC(Br)(NO)C(NN)CS1)C(F)(F)F + [H]; 376
C-N: CC(C)(C)[N]C1OC(Br)(NO)C(NN)CS1 + F[C](F)F; 388
C-H: CC(C)(C)N(C1OC(Br)(NO)[C](NN)CS1)C(F)(F)F + [H]; 392
C-H: CC(C)(C)N(C1OC(Br)(NO)C(NN)[CH]S1)C(F)(F)F + [H]; 415
C-H: [CH2]C(C)(C)N(C1OC(Br)(NO)C(NN)CS1)C(F)(F)F + [H]; 440
C-F: CC(C)(C)N([C](F)F)C1OC(Br)(NO)C(NN)CS1 + [F]; 521

**C=Cc1ccc2c(N)c[nH]c2c1**

N-H: C=Cc1ccc2c(c1)[N]C=C2N + [H]; 334
N-H: C=Cc1ccc2c([NH])c[nH]c2c1 + [H]; 348
C-H: C=[C]c1ccc2c(N)c[nH]c2c1 + [H]; 430
C-N: C=Cc1ccc2[c]c[nH]c2c1 + [NH2]; 446
C-H: [CH]=Cc1ccc2c(N)c[nH]c2c1 + [H]; 468
C-H: C=Cc1[c]cc2c(N)c[nH]c2c1 + [H]; 471
C-H: C=Cc1c[c]c2c(N)c[nH]c2c1 + [H]; 472
C-H: C=Cc1[c]c2[nH]cc(N)c2cc1 + [H]; 475
C-C: [CH]=C + Nc1c[nH]c2c[c]ccc12; 487

**C=Cc1cc2ccccc2[nH]1**

N-H: C=CC1=Cc2ccccc2[N]1 + [H]; 382
C-H: C=[C]c1cc2ccccc2[nH]1 + [H]; 433
C-H: [CH]=Cc1cc2ccccc2[nH]1 + [H]; 464
C-H: C=Cc1cc2cc[c]cc2[nH]1 + [H]; 472
C-H: C=Cc1cc2c[c]ccc2[nH]1 + [H]; 473
C-H: C=Cc1cc2[c]cccc2[nH]1 + [H]; 473
C-H: C=Cc1cc2ccc[c]c2[nH]1 + [H]; 475
C-H: C=Cc1[c]c2ccccc2[nH]1 + [H]; 502
C-C: [CH]=C + [c]1cc2ccccc2[nH]1; 523

**C[Si](C)(C)C1CCC=CC1CCO**

C-C: C[Si](C)(C)C1[CH]C=CCC1 + [CH2]CO; 297
C-H: C[Si](C)(C)C1CCC=C[C]1CCO + [H]; 338
C-H: C[Si](C)(C)C1C[CH]C=CC1CCO + [H]; 353
C-Si: C[Si](C)C + OCCC1[CH]CCC=C1; 360
C-C: [CH2]C1C=CCCC1[Si](C)(C)C + [CH2]O; 363
C-Si: [CH3] + C[Si](C)C1CCC=CC1CCO; 386
C-H: C[Si](C)(C)[C]1CCC=CC1CCO + [H]; 390
C-O: [CH2]CC1C=CCCC1[Si](C)(C)C + [OH]; 393
C-H: C[Si](C)(C)C1CCC=CC1C[CH]O + [H]; 395
C-H: C[Si](C)(C)C1[CH]CC=CC1CCO + [H]; 400
C-H: C[Si](C)(C)C1CCC=CC1[CH]CO + [H]; 415
C-H: [CH2][Si](C)(C)C1CCC=CC1CCO + [H]; 423
O-H: C[Si](C)(C)C1CCC=CC1CC[O] + [H]; 443
C-H: C[Si](C)(C)C1CCC=[C]C1CCO + [H]; 455
C-H: C[Si](C)(C)C1CC[C]=CC1CCO + [H]; 456

**CCCC(=O)CSC**

C-S: [CH2]C(=O)CCC + C[S]; 286
C-S: CCCC(=O)C[S] + [CH3]; 316
C-C: CCC[C]=O + [CH2]SC; 321
C-C: [CH2]C + [CH2]C(=O)CSC; 350
C-C: [CH2]CC + CSC[C]=O; 357
C-H: CCCC(=O)[CH]SC + [H]; 358
C-C: [CH3] + [CH2]CC(=O)CSC; 376
C-H: CC[CH]C(=O)CSC + [H]; 384
C-H: [CH2]SCC(=O)CCC + [H]; 398
C-H: C[CH]CC(=O)CSC + [H]; 415
C-H: [CH2]CCC(=O)CSC + [H]; 425

**CC(=S)c1ccccc1**

C-C: [CH3] + S=[C]c1ccccc1; 349
C-H: [CH2]C(=S)c1ccccc1 + [H]; 355
C-C: C[C]=S + [c]1ccccc1; 414
C-H: CC(=S)c1[c]cccc1 + [H]; 466
C-H: CC(=S)c1c[c]ccc1 + [H]; 472
C-H: CC(=S)c1cc[c]cc1 + [H]; 472

**CC(=O)ON=CC=O**

N-O: CC([O])=O + [N]=CC=O; 215
C-O: C[C]=O + [O]N=CC=O; 293
C-C: [CH]=NOC(C)=O + [CH]=O; 370
C-H: CC(=O)ON=C[C]=O + [H]; 389
C-C: [CH3] + O=[C]ON=CC=O; 392
C-H: [CH2]C(=O)ON=CC=O + [H]; 412
C-H: CC(=O)ON=[C]C=O + [H]; 450

**CC(C)(C)CCCCCN**

C-C: [CH2]CCCC(C)(C)C + [CH2]N; 341
C-N: [CH2]CCCCC(C)(C)C + [NH2]; 356
C-C: C[C](C)C + [CH2]CCCCN; 358
C-C: [CH3] + C[C](C)CCCCCN; 363
C-C: [CH2]CC(C)(C)C + [CH2]CCN; 368
C-C: [CH2]C(C)(C)C + [CH2]CCCN; 370
C-C: [CH2]CCC(C)(C)C + [CH2]CN; 372
C-H: CC(C)(C)CCCC[CH]N + [H]; 384
C-H: CC(C)(C)C[CH]CCCN + [H]; 411
C-H: CC(C)(C)CC[CH]CCN + [H]; 412
C-H: CC(C)(C)CCC[CH]CN + [H]; 414
C-H: CC(C)(C)[CH]CCCCN + [H]; 415
N-H: CC(C)(C)CCCCC[NH] + [H]; 417
C-H: [CH2]C(C)(C)CCCCCN + [H]; 426